## Conformers, computed (isolated molecules, atoms numbered as in the SMILES, hydrogens last, from a machine-learned potential, ±0.1 kcal/mol)

### CP(C)[C@]1(CO)CCC[C@](C)(OC(F)(F)F)C1

conformer	shape	ΔE (kcal/mol)
1	C1-P2-C4-C5 83°; P2-C4-C5-O6 68°; C4-C5-O6-H26 -57°; C9-C10-O12-C13 -166°; C10-O12-C13-F14 -42°; P2 on C4 equatorial; C5 on C4 axial; C11 on C10 axial; O12 on C10 equatorial	0.00
2	C1-P2-C4-C5 81°; P2-C4-C5-O6 70°; C4-C5-O6-H26 -58°; C9-C10-O12-C13 83°; C10-O12-C13-F14 76°; P2 on C4 equatorial; C5 on C4 axial; C11 on C10 axial; O12 on C10 equatorial	0.08
3	C1-P2-C4-C5 174°; P2-C4-C5-O6 -62°; C4-C5-O6-H26 53°; C9-C10-O12-C13 -168°; C10-O12-C13-F14 -163°; P2 on C4 equatorial; C5 on C4 axial; C11 on C10 axial; O12 on C10 equatorial	0.21
4	C1-P2-C4-C5 82°; P2-C4-C5-O6 70°; C4-C5-O6-H26 -58°; C9-C10-O12-C13 39°; C10-O12-C13-F14 165°; P2 on C4 equatorial; C5 on C4 axial; C11 on C10 axial; O12 on C10 equatorial	0.44
5	C1-P2-C4-C5 174°; P2-C4-C5-O6 -61°; C4-C5-O6-H26 53°; C9-C10-O12-C13 -86°; C10-O12-C13-F14 46°; P2 on C4 equatorial; C5 on C4 axial; C11 on C10 axial; O12 on C10 equatorial	1.05

### CP(C)[C@]1(CO)CCC[C@@](C)(OC(F)(F)F)C1

conformer	shape	ΔE (kcal/mol)
1	C1-P2-C4-C5 -31°; P2-C4-C5-O6 -58°; C4-C5-O6-H26 -165°; C9-C10-O12-C13 -160°; C10-O12-C13-F14 76°; P2 on C4 equatorial; C5 on C4 axial; C11 on C10 equatorial; O12 on C10 axial	0.00
2	C1-P2-C4-C5 94°; P2-C4-C5-O6 -51°; C4-C5-O6-H26 83°; C9-C10-O12-C13 -160°; C10-O12-C13-F14 75°; P2 on C4 equatorial; C5 on C4 axial; C11 on C10 equatorial; O12 on C10 axial	0.21
3	C1-P2-C4-C5 81°; P2-C4-C5-O6 63°; C4-C5-O6-H26 -56°; C9-C10-O12-C13 -51°; C10-O12-C13-F14 -46°; P2 on C4 equatorial; C5 on C4 axial; C11 on C10 equatorial; O12 on C10 axial	0.68
4	C1-P2-C4-C5 89°; P2-C4-C5-O6 -59°; C4-C5-O6-H26 179°; C9-C10-O12-C13 -48°; C10-O12-C13-F14 -46°; P2 on C4 equatorial; C5 on C4 axial; C11 on C10 equatorial; O12 on C10 axial	0.92
5	C1-P2-C4-C5 -94°; P2-C4-C5-O6 57°; C4-C5-O6-H26 -84°; C9-C10-O12-C13 -47°; C10-O12-C13-F14 77°; P2 on C4 equatorial; C5 on C4 axial; C11 on C10 equatorial; O12 on C10 axial	1.52

### CP(C)[C@]1(CO)COCN1

conformer	shape	ΔE (kcal/mol)
1	C1-P2-C4-C5 -77°; P2-C4-C5-O6 69°; C4-C5-O6-H19 50°	0.00
2	C1-P2-C4-C5 161°; P2-C4-C5-O6 160°; C4-C5-O6-H19 -49°; hydrogen bond O6-H···N10 2.16 Å	0.14
3	C1-P2-C4-C5 179°; P2-C4-C5-O6 -66°; C4-C5-O6-H19 57°	0.86
4	C1-P2-C4-C5 158°; P2-C4-C5-O6 49°; C4-C5-O6-H19 50°	0.90
5	C1-P2-C4-C5 -48°; P2-C4-C5-O6 172°; C4-C5-O6-H19 54°; hydrogen bond N10-H···O6 2.26 Å	1.70

### CP(C)[C@]1(CO[C@H]2C[C@H]3CCS[C@H]32)CO1

conformer	shape	ΔE (kcal/mol)
1	C1-P2-C4-C5 -54°; P2-C4-C5-O6 -74°; C4-C5-O6-C7 -174°; C5-O6-C7-C8 -178°	0.00
2	C1-P2-C4-C5 -80°; P2-C4-C5-O6 -179°; C4-C5-O6-C7 170°; C5-O6-C7-C8 179°	0.49
3	C1-P2-C4-C5 -76°; P2-C4-C5-O6 -170°; C4-C5-O6-C7 -124°; C5-O6-C7-C8 58°	0.64
4	C1-P2-C4-C5 178°; P2-C4-C5-O6 -78°; C4-C5-O6-C7 177°; C5-O6-C7-C8 -179°	0.96
5	C1-P2-C4-C5 30°; P2-C4-C5-O6 51°; C4-C5-O6-C7 77°; C5-O6-C7-C8 83°	1.46

### CP(C)[C@]1(CO[C@H]2C[C@@H]3CCS[C@@H]32)CO1

conformer	shape	ΔE (kcal/mol)
1	C1-P2-C4-C5 -162°; P2-C4-C5-O6 -40°; C4-C5-O6-C7 -67°; C5-O6-C7-C8 -174°	0.00
2	C1-P2-C4-C5 -72°; P2-C4-C5-O6 -162°; C4-C5-O6-C7 -169°; C5-O6-C7-C8 -176°	0.57
3	C1-P2-C4-C5 -172°; P2-C4-C5-O6 -59°; C4-C5-O6-C7 -72°; C5-O6-C7-C8 -175°	0.60
4	C1-P2-C4-C5 27°; P2-C4-C5-O6 52°; C4-C5-O6-C7 118°; C5-O6-C7-C8 -172°	1.10
5	C1-P2-C4-C5 38°; P2-C4-C5-O6 -80°; C4-C5-O6-C7 -180°; C5-O6-C7-C8 -178°	1.15

### CP(C)[C@]1(CS(N)(=O)=O)CCCCC[C@H]1/N=N/c1csnn1

conformer	shape	ΔE (kcal/mol)
1	C1-P2-C4-C5 48°; P2-C4-C5-S6 69°; C4-C5-S6-N7 139°; C5-S6-N7-H31 148°; C14-C15-N16-N17 -69°; hydrogen bond N7-H···N22 2.15 Å	0.00
2	C1-P2-C4-C5 -71°; P2-C4-C5-S6 74°; C4-C5-S6-N7 139°; C5-S6-N7-H31 146°; C14-C15-N16-N17 -72°; hydrogen bond N7-H···N22 2.13 Å	1.47
3	C1-P2-C4-C5 75°; P2-C4-C5-S6 -66°; C4-C5-S6-N7 -171°; C5-S6-N7-H31 113°; C14-C15-N16-N17 -106°	1.59
4	C1-P2-C4-C5 80°; P2-C4-C5-S6 -70°; C4-C5-S6-N7 -171°; C5-S6-N7-H31 112°; C14-C15-N16-N17 -92°	2.13
5	C1-P2-C4-C5 -76°; P2-C4-C5-S6 68°; C4-C5-S6-N7 169°; C5-S6-N7-H31 128°; C14-C15-N16-N17 -70°	2.42